## Enthalpies of isomers (computed, gas phase, 298.15 K)

### C12H13BrO (±0.6 kcal/mol)

{"isomer": "C=C[C@@H](Br)O/C=C\\Cc1ccccc1", "delta_h_relative_to_the_lowest_isomer_listed_kcal_per_mol": 0.0}
{"isomer": "C=C[C@@H](O/C=C\\Br)c1ccc(C)cc1", "delta_h_relative_to_the_lowest_isomer_listed_kcal_per_mol": 1.3}

### C5H9NO2S (±0.19 kcal/mol)

{"isomer": "C/N=C(\\S)COC(C)=O", "delta_h_relative_to_the_lowest_isomer_listed_kcal_per_mol": 0.0}
{"isomer": "C/N=C(/S)COC(C)=O", "delta_h_relative_to_the_lowest_isomer_listed_kcal_per_mol": 4.1}

### C9H20O2Si (±0.2 kcal/mol)

{"isomer": "CCO[C@@H]1CO[C@@H]([Si](C)(C)C)C1", "delta_h_relative_to_the_lowest_isomer_listed_kcal_per_mol": 0.0}
{"isomer": "CCO[C@@H]1CO[C@H]([Si](C)(C)C)C1", "delta_h_relative_to_the_lowest_isomer_listed_kcal_per_mol": 0.4}

### C14H27NO5S2 (±0.3 kcal/mol)

{"isomer": "CS[C@@H]1C[C@H]([C@@H](CO)C(C)=O)[C@@](CCO)(S(=O)(=O)CCN)C1", "delta_h_relative_to_the_lowest_isomer_listed_kcal_per_mol": 0.0}
{"isomer": "CS[C@@H]1C[C@@H]([C@@H](CO)C(C)=O)[C@@](CCO)(S(=O)(=O)CCN)C1", "delta_h_relative_to_the_lowest_isomer_listed_kcal_per_mol": 1.1}
{"isomer": "CS[C@@H]1C[C@@H]([C@@H](CO)C(C)=O)[C@](CCO)(S(=O)(=O)CCN)C1", "delta_h_relative_to_the_lowest_isomer_listed_kcal_per_mol": 2.8}
{"isomer": "CS[C@@H]1C[C@@H]([C@H](CO)C(C)=O)[C@@](CCO)(S(=O)(=O)CCN)C1", "delta_h_relative_to_the_lowest_isomer_listed_kcal_per_mol": 3.4}

### C8H14FNO (±0.2 kcal/mol)

{"isomer": "C=C(C)C/N=C(\\CCF)OC", "delta_h_relative_to_the_lowest_isomer_listed_kcal_per_mol": 0.0}
{"isomer": "C=C(C)C/N=C(/CCF)OC", "delta_h_relative_to_the_lowest_isomer_listed_kcal_per_mol": 3.7}

### C16H12N4O3 (±0.3 kcal/mol)

{"isomer": "COC(=O)c1cc(C#N)cc(/C=C/c2cnnc(/C=N/O)c2)c1", "delta_h_relative_to_the_lowest_isomer_listed_kcal_per_mol": 0.0}
{"isomer": "COC(=O)c1cc(C#N)cc(/C=C/c2cnnc(/C=N\\O)c2)c1", "delta_h_relative_to_the_lowest_isomer_listed_kcal_per_mol": 2.3}
{"isomer": "COC(=O)c1cc(C#N)cc(/C=C\\c2cnnc(/C=N/O)c2)c1", "delta_h_relative_to_the_lowest_isomer_listed_kcal_per_mol": 2.5}
{"isomer": "COC(=O)c1cc(C#N)cc(/C=C\\c2cnnc(/C=N\\O)c2)c1", "delta_h_relative_to_the_lowest_isomer_listed_kcal_per_mol": 3.8}

### C3H8N2OSi (±0.17 kcal/mol)

{"isomer": "NC(=O)[C@@H]1C[N@@]1[SiH3]", "delta_h_relative_to_the_lowest_isomer_listed_kcal_per_mol": 0.0}
{"isomer": "NC(=O)[C@@H]1C[N@]1[SiH3]", "delta_h_relative_to_the_lowest_isomer_listed_kcal_per_mol": 1.9}

### C8H15NO (±0.2 kcal/mol)

{"isomer": "CC(C)(C)C/N=C/[C@@H]1CO1", "delta_h_relative_to_the_lowest_isomer_listed_kcal_per_mol": 0.0}
{"isomer": "CC(C)(C)C/N=C\\[C@@H]1CO1", "delta_h_relative_to_the_lowest_isomer_listed_kcal_per_mol": 3.9}